## Conformers (computed, isolated molecules, atoms numbered as in the SMILES, hydrogens last, machine-learned potential, ±0.4 kJ/mol)

### N#C[C@@]1(/N=C\c2ccno2)CNCC[C@@H]1CCO

conformer,shape,ΔE (kJ/mol)
1,C2-C3-N4-C5 49°; N4-C5-C6-C7 2°; C14-C15-C16-C17 176°; C15-C16-C17-O18 -55°; C16-C17-O18-H34 103°; C2 on C3 equatorial; N4 on C3 axial; C16 on C15 equatorial,0.00
2,C2-C3-N4-C5 34°; N4-C5-C6-C7 -139°; C14-C15-C16-C17 57°; C15-C16-C17-O18 54°; C16-C17-O18-H34 177°; C2 on C3 equatorial; N4 on C3 axial; C16 on C15 equatorial,2.36
3,C2-C3-N4-C5 51°; N4-C5-C6-C7 1°; C14-C15-C16-C17 92°; C15-C16-C17-O18 -60°; C16-C17-O18-H34 179°; C2 on C3 equatorial; N4 on C3 axial; C16 on C15 equatorial,2.95
4,C2-C3-N4-C5 -26°; N4-C5-C6-C7 -14°; C14-C15-C16-C17 59°; C15-C16-C17-O18 170°; C16-C17-O18-H34 66°; C2 on C3 equatorial; N4 on C3 axial; C16 on C15 equatorial,9.06

### N#C[C@@]1(NB(O)O)CCCC[C@@H]1CNO

conformer,shape,ΔE (kJ/mol)
1,C2-C3-N4-B5 -70°; C3-N4-B5-O6 -179°; N4-B5-O6-H17 4°; N4-B5-O7-H18 168°; C11-C12-C13-N14 154°; C2 on C3 axial; N4 on C3 equatorial; C13 on C12 axial; hydrogen bond O15-H···O7 2.09 Å,0.00
2,C2-C3-N4-B5 57°; C3-N4-B5-O6 -177°; N4-B5-O6-H17 3°; N4-B5-O7-H18 -176°; C11-C12-C13-N14 143°; C2 on C3 equatorial; N4 on C3 axial; C13 on C12 equatorial,4.43
3,C2-C3-N4-B5 60°; C3-N4-B5-O6 -175°; N4-B5-O6-H17 -178°; N4-B5-O7-H18 -175°; C11-C12-C13-N14 -53°,27.72

### N#C[C@@]1(NC(=O)c2ccccc2)CCC[C@H]2CCCC[C@@H]2CC1

conformer,shape,ΔE (kJ/mol)
1,C2-C3-N4-C5 52°; C3-N4-C5-O6 5°; N4-C5-C7-C8 -25°; C15 on C16 equatorial; C22 on C21 equatorial,0.00
2,C2-C3-N4-C5 -54°; C3-N4-C5-O6 -5°; N4-C5-C7-C8 22°,6.49
3,C2-C3-N4-C5 -179°; C3-N4-C5-O6 3°; N4-C5-C7-C8 156°,13.88
4,C2-C3-N4-C5 -175°; C3-N4-C5-O6 -1°; N4-C5-C7-C8 28°,14.30
5,C2-C3-N4-C5 57°; C3-N4-C5-O6 6°; N4-C5-C7-C8 -24°,16.74

### N#C[C@@]1(NC(=O)c2ccccc2)CCC[C@H]2CCCC[C@H]2CC1

conformer,shape,ΔE (kJ/mol)
1,C2-C3-N4-C5 -52°; C3-N4-C5-O6 -5°; N4-C5-C7-C8 -156°; C15 on C16 axial; C22 on C21 equatorial,0.00
2,C2-C3-N4-C5 -177°; C3-N4-C5-O6 -2°; N4-C5-C7-C8 -157°; C15 on C16 equatorial; C22 on C21 axial,10.06
3,C2-C3-N4-C5 177°; C3-N4-C5-O6 -4°; N4-C5-C7-C8 25°,21.28
4,C2-C3-N4-C5 90°; C3-N4-C5-O6 147°; N4-C5-C7-C8 -44°; C15 on C16 axial; C22 on C21 equatorial,22.20

### N#C[C@@]1(NC(=O)c2nnsn2)CCC[C@@]2(F)CSCN[C@@H]21

conformer,shape,ΔE (kJ/mol)
1,C2-C3-N4-C5 61°; C3-N4-C5-O6 8°; N4-C5-C7-N8 -172°,0.00
2,C2-C3-N4-C5 56°; C3-N4-C5-O6 3°; N4-C5-C7-N8 -175°; hydrogen bond N4-H···N20 2.07 Å,9.28
3,C2-C3-N4-C5 -65°; C3-N4-C5-O6 14°; N4-C5-C7-N8 7°,11.69
4,C2-C3-N4-C5 174°; C3-N4-C5-O6 -7°; N4-C5-C7-N8 178°; hydrogen bond N20-H···O6 2.29 Å,20.59
5,C2-C3-N4-C5 -63°; C3-N4-C5-O6 -1°; N4-C5-C7-N8 2°; hydrogen bond N20-H···O6 2.28 Å,22.63

### N#C[C@@]1(NC(=O)c2nnsn2)CCC[C@@]2(F)CSCN[C@H]21

conformer,shape,ΔE (kJ/mol)
1,C2-C3-N4-C5 60°; C3-N4-C5-O6 9°; N4-C5-C7-N8 10°; C2 on C3 axial; N4 on C3 equatorial; F16 on C15 equatorial; C17 on C15 axial; N20 on C21 equatorial; C14 on C15 equatorial; F16 on C15 axial; C3 on C21 axial,0.00
2,C2-C3-N4-C5 57°; C3-N4-C5-O6 8°; N4-C5-C7-N8 5°,20.42
3,C2-C3-N4-C5 58°; C3-N4-C5-O6 9°; N4-C5-C7-N8 -173°,23.90
4,C2-C3-N4-C5 174°; C3-N4-C5-O6 3°; N4-C5-C7-N8 0°; C2 on C3 axial; N4 on C3 equatorial; F16 on C15 equatorial; C17 on C15 axial; N20 on C21 equatorial; C14 on C15 equatorial; F16 on C15 axial; C3 on C21 axial,31.02
5,C2-C3-N4-C5 -42°; C3-N4-C5-O6 2°; N4-C5-C7-N8 1°; hydrogen bond N20-H···O6 2.23 Å,37.83